**Electron affinities of radicals, computed (gas phase, 298.15 K, ±2 kJ/mol)**

| radical | anion | electron affinity (kJ/mol) |
| --- | --- | --- |
| COC(=O)COC(=O)N[CH]C#N | COC(=O)COC(=O)N[CH-]C#N | 158.1 |
| COC(=O)[CH]OC(=O)NCBr | COC(=O)[CH-]OC(=O)NCBr | 226.7 |
| COC(=O)[CH]OC(=O)NCC#N | COC(=O)[CH-]OC(=O)NCC#N | 228.4 |
| COC(=O)COC(=O)[N]CC#N | COC(=O)COC(=O)[N-]CC#N | 342.0 |